# Tautomers, computed (gas phase, 298.15 K, from a machine-learned potential, ±0.3 kcal/mol)

tautomer A	tautomer B	ΔH (A to B) (kcal/mol)	ΔG (A to B) (kcal/mol)	B at equilibrium (%)
CC#CC=C(N)C#N	CC#CCC(=N)C#N	7.0	6.8	<1
CC#CC=C(N)CCl	CC#CCC(=N)CCl	4.8	4.6	<1
CC#CCC(N)=CCl	CC#CCC(=N)CCl	0.2	-0.1	56
CC#CCC(N)=O	CC#CCC(=N)O	11.6	12.1	<1
CC#CC=C(N)O	CC#CCC(=N)O	-4.8	-4.8	>99
C=C(N)C(=O)O	CC(=N)C(=O)O	-2.4	-2.5	99